Calculated positions (Å) and forces (eV/Å, ±0.009), a distorted molecule. Atoms in the order of the SMILES, hydrogens last

# CC(=O)CP(C)(C)=O

Energy above the relaxed shape: 6.88 eV

atom x y z Fx Fy Fz
C1 1.13 0.41 2.50 -19.83 11.35 -4.42
C2 0.11 -0.34 1.80 -4.19 0.38 5.08
O3 -1.05 -0.39 2.24 0.66 0.20 -0.08
C4 0.31 -0.88 0.56 4.02 -3.30 -7.11
P5 -0.09 0.31 -0.87 4.07 5.14 2.86
C6 0.41 -0.53 -2.36 2.36 -2.48 -2.33
C7 -1.86 0.64 -1.03 0.53 -11.30 8.13
O8 0.78 1.72 -0.60 -3.32 -5.25 -1.22
H9 0.71 0.96 3.39 0.14 -1.25 -0.90
H10 1.87 0.13 2.69 19.53 -7.59 4.14
H11 1.08 1.31 1.74 1.23 -1.22 0.94
H12 1.51 -1.06 0.47 -2.68 0.40 -0.42
H13 -0.18 -1.87 0.20 0.40 1.43 1.37
H14 0.15 0.06 -3.26 0.22 0.14 0.73
H15 1.69 -0.63 -2.40 -3.89 0.13 0.27
H16 -0.13 -1.58 -2.64 1.39 2.15 1.24
H17 -2.28 -0.59 -1.08 0.65 3.91 -0.57
H18 -2.17 0.99 -0.08 -0.62 0.82 0.81
H19 -1.78 1.20 -1.74 -0.68 6.34 -8.53

Bond to hydrogen, length, relaxed length, force on H away from its neighbour:
C1–H9 1.13 1.09 -1.37
C1–H10 0.81 1.09 21.34
C1–H11 1.18 1.10 -1.59
C4–H12 1.22 1.09 -2.67
C4–H13 1.16 1.10 -1.81
C6–H14 1.11 1.08 -0.57
C6–H15 1.28 1.10 -3.89
C6–H16 1.21 1.10 -2.77
C7–H17 1.30 1.09 -3.89
C7–H18 1.06 1.09 1.18
C7–H19 0.91 1.09 10.52